Electron affinities of radicals (computed, isolated molecules, 298.15 K, machine-learned potential, ±0.4 kcal/mol):

radical: anion | electron affinity (kcal/mol)
O=C([CH]S)NC[SiH3]: O=C([CH-]S)NC[SiH3] | 43.1
O=C(C[S])NC[SiH3]: O=C(C[S-])NC[SiH3] | 62.2
O=C(CS)[N]C[SiH3]: O=C(CS)[N-]C[SiH3] | 70.3